Computed electron affinities of radicals (isolated molecules, 298.15 K, ±0.02 eV)

radical                       anion                          electron affinity (eV)
CC(C)(C)[C](N)C(=O)NCC(N)=O   CC(C)(C)[C-](N)C(=O)NCC(N)=O   1.487
CC(C)(C)C(N)C(=O)[N]CC(N)=O   CC(C)(C)C(N)C(=O)[N-]CC(N)=O   3.466
CC(C)(C)C(N)C(=O)N[CH]C(N)=O  CC(C)(C)C(N)C(=O)N[CH-]C(N)=O  1.540
CC(C)(C)C(N)C(=O)NCC([NH])=O  CC(C)(C)C(N)C(=O)NCC([NH-])=O  3.421